# Conformers (computed, gas phase, atoms numbered as in the SMILES, hydrogens last, ±0.1 kcal/mol)

## COC(=O)[C@@H]1C[C@@H](C=O)OC[C@@H]1CO

conformer: shape | ΔE (kcal/mol)
1: C1-O2-C3-O4 0°; O2-C3-C5-C6 22°; C6-C7-C8-O9 -41°; C11-C12-C13-O14 -176°; C12-C13-O14-H28 79°; C3 on C5 axial; C8 on C7 equatorial; C13 on C12 equatorial; hydrogen bond O14-H···O4 2.06 Å | 0.00
2: C1-O2-C3-O4 0°; O2-C3-C5-C6 16°; C6-C7-C8-O9 -39°; C11-C12-C13-O14 -50°; C12-C13-O14-H28 -83°; C3 on C5 axial; C8 on C7 equatorial; C13 on C12 equatorial; hydrogen bond O14-H···O4 2.00 Å | 1.14
3: C1-O2-C3-O4 5°; O2-C3-C5-C6 -138°; C6-C7-C8-O9 -32°; C11-C12-C13-O14 -53°; C12-C13-O14-H28 -175°; C3 on C5 axial; C8 on C7 equatorial; C13 on C12 equatorial | 1.61
4: C1-O2-C3-O4 1°; O2-C3-C5-C6 -136°; C6-C7-C8-O9 -33°; C11-C12-C13-O14 61°; C12-C13-O14-H28 68°; C3 on C5 axial; C8 on C7 equatorial; C13 on C12 equatorial | 1.63
5: C1-O2-C3-O4 -2°; O2-C3-C5-C6 -96°; C6-C7-C8-O9 -39°; C11-C12-C13-O14 65°; C12-C13-O14-H28 -83°; C3 on C5 axial; C8 on C7 equatorial; C13 on C12 equatorial | 2.18

## COC(=O)[C@@H]1C[C@@H](C=O)OC[C@H]1CO

1: C1-O2-C3-O4 1°; O2-C3-C5-C6 -147°; C6-C7-C8-O9 -23°; C11-C12-C13-O14 69°; C12-C13-O14-H28 78°; C3 on C5 equatorial; C8 on C7 axial; C13 on C12 equatorial | 0.00
2: C1-O2-C3-O4 -1°; O2-C3-C5-C6 -83°; C6-C7-C8-O9 -28°; C11-C12-C13-O14 63°; C12-C13-O14-H28 176°; C3 on C5 equatorial; C8 on C7 axial; C13 on C12 equatorial | 0.99
3: C1-O2-C3-O4 1°; O2-C3-C5-C6 -152°; C6-C7-C8-O9 -37°; C11-C12-C13-O14 64°; C12-C13-O14-H28 -46°; C3 on C5 axial; C8 on C7 equatorial; C13 on C12 axial; hydrogen bond O14-H···O10 2.08 Å | 1.11
4: C1-O2-C3-O4 0°; O2-C3-C5-C6 -171°; C6-C7-C8-O9 -33°; C11-C12-C13-O14 -63°; C12-C13-O14-H28 -69°; C3 on C5 axial; C8 on C7 equatorial; C13 on C12 axial | 1.80
5: C1-O2-C3-O4 0°; O2-C3-C5-C6 -81°; C6-C7-C8-O9 128°; C11-C12-C13-O14 67°; C12-C13-O14-H28 178°; C3 on C5 equatorial; C8 on C7 axial; C13 on C12 equatorial | 2.61